A molecule relaxed and distorted, calculated positions (Å). Atoms in the order of the SMILES, hydrogens last

C=C/C=C(\C)C(=O)[N+](=O)[O-]:

1.631 eV higher:
17
positions
C 1.958 0.488 2.147
C 1.155 0.859 1.267
C 0.351 -0.167 0.438
C -0.575 0.130 -0.535
C -0.953 1.491 -1.004
C -1.112 -1.001 -1.225
O -1.917 -0.823 -2.123
N -0.811 -2.292 -0.717
O 0.161 -2.901 -1.351
O -1.481 -2.712 0.084
H 2.028 -0.578 2.399
H 2.454 1.247 2.834
H 1.008 1.939 1.076
H 0.561 -1.140 0.701
H -1.982 1.638 -0.999
H -0.626 1.599 -2.121
H -0.399 2.338 -0.411

Relaxed:
17
positions
C 1.971 0.487 2.164
C 1.115 0.860 1.202
C 0.374 -0.115 0.431
C -0.505 0.154 -0.558
C -0.900 1.509 -1.058
C -1.168 -0.949 -1.255
O -1.961 -0.877 -2.144
N -0.786 -2.345 -0.777
O 0.167 -2.867 -1.329
O -1.478 -2.827 0.103
H 2.132 -0.557 2.391
H 2.524 1.216 2.737
H 0.973 1.910 0.992
H 0.569 -1.149 0.693
H -1.984 1.610 -1.046
H -0.579 1.638 -2.091
H -0.468 2.302 -0.457